Conformers (calculated, isolated molecules, atoms numbered as in the SMILES, hydrogens last, ±0.004 eV)

Clc1c(Oc2cccnn2)ccc2ccnnc12

conformer,shape,energy above the lowest (eV)
1,C2-C3-O4-C5 81°; C3-O4-C5-C6 -171°,0.000
2,C2-C3-O4-C5 -87°; C3-O4-C5-C6 172°,0.002
3,C2-C3-O4-C5 -107°; C3-O4-C5-C6 179°,0.011
4,C2-C3-O4-C5 179°; C3-O4-C5-C6 180°,0.138

Clc1c[nH]cc1C[C@@H]1NC[C@@H]2OCCC[C@@H]12

conformer,shape,energy above the lowest (eV)
1,C5-C6-C7-C8 81°; C6-C7-C8-N9 -177°; C10 on C11 equatorial; C8 on C16 equatorial,0.000
2,C5-C6-C7-C8 3°; C6-C7-C8-N9 -63°; C10 on C11 equatorial; C8 on C16 equatorial,0.010
3,C5-C6-C7-C8 106°; C6-C7-C8-N9 -59°; C10 on C11 equatorial; C8 on C16 equatorial,0.033
4,C5-C6-C7-C8 -75°; C6-C7-C8-N9 61°,0.179
5,C5-C6-C7-C8 -108°; C6-C7-C8-N9 174°,0.204